Computed effects of one substituent (isolated molecules, 298.15 K, machine-learned potential, ±0.5 kcal/mol)

Bond dissociation enthalpy

substituent  molecule                         product                                  bond dissociation enthalpy (kcal/mol)
aminomethyl  COCOC(=O)c1cccc(CN)c1            COCOC(=O)c1cc[c]c(CN)c1 + [H]            112.6
hydroxy      COCOC(=O)c1cccc(O)c1             COCOC(=O)c1cc[c]c(O)c1 + [H]             114.3
chloro       COCOC(=O)c1cccc(Cl)c1            COCOC(=O)c1cc[c]c(Cl)c1 + [H]            114.6
fluoro       COCOC(=O)c1cccc(F)c1             COCOC(=O)c1cc[c]c(F)c1 + [H]             115.4
nitro        COCOC(=O)c1cccc([N+](=O)[O-])c1  COCOC(=O)c1cc[c]c([N+](=O)[O-])c1 + [H]  115.7

substituent    molecule               product                           bond dissociation enthalpy (kcal/mol)
2-thienyl      CC(=O)CC(Br)CCc1cccs1  [CH2]C(Br)CC(C)=O + [CH2]c1cccs1  73.2
chloro         CC(=O)CC(Br)CCCl       [CH2]C(Br)CC(C)=O + [CH2]Cl       86.7
carboxymethyl  CC(=O)CC(Br)CCCC(=O)O  [CH2]C(Br)CC(C)=O + [CH2]CC(=O)O  87.6
hydroxymethyl  CC(=O)CC(Br)CCCO       [CH2]C(Br)CC(C)=O + [CH2]CO       88.2
propargyl      C#CCCCC(Br)CC(C)=O     C#CC[CH2] + [CH2]C(Br)CC(C)=O     89.1

Proton affinity

substituent  molecule       product            proton affinity (kcal/mol)
hydroxy      CCSCO          CC[SH+]CO          198.6
ethynyl      C#CCSCC        C#CC[SH+]CC        199.9
isopropyl    CCSCC(C)C      CC[SH+]CC(C)C      206.1
phenyl       CCSCc1ccccc1   CC[SH+]Cc1ccccc1   206.5
benzyl       CCSCCc1ccccc1  CC[SH+]CCc1ccccc1  209.7